Calculated proton affinities (isolated molecules, 298.15 K, ±0.5 kcal/mol):

Cc1nc(C=O)cs1

ion formed,atom,proton affinity (kcal/mol)
Cc1nc(C=[OH+])cs1,O,204.6

O=C(NCO)NCS

ion formed,atom,proton affinity (kcal/mol)
OCNC(=[OH+])NCS,O,214.2

C=CC=C(C=O)[N+](=O)[O-]

ion formed,atom,proton affinity (kcal/mol)
C=CC=C(C=[OH+])[N+](=O)[O-],O,196.3

C=CC(C)CCC=O

ion formed,atom,proton affinity (kcal/mol)
C=CC(C)CCC=[OH+],O,195.6

COCC=C[N+](=O)[O-]

ion formed,atom,proton affinity (kcal/mol)
C[OH+]CC=C[N+](=O)[O-],O,196.0

NC([SiH3])C(=O)O

ion formed,atom,proton affinity (kcal/mol)
[NH3+]C([SiH3])C(=O)O,N,214.3
NC([SiH3])C(O)=[OH+],O,204.3